## Conformers (calculated, gas phase, atoms numbered as in the SMILES, hydrogens last, machine-learned potential, ±0.4 kJ/mol)

### CC(C)c1cc(C(F)F)n(B(O)O/C(=N/O)C(=O)CC(N)=O)n1

conformer	shape	energy above the lowest (kJ/mol)
1	C1-C2-C4-C5 -160°; C5-C6-C7-F8 12°; C6-N10-B11-O12 9°; N10-B11-O12-H33 -179°; N10-B11-O13-C14 -179°; hydrogen bond O12-H···N15 1.92 Å; hydrogen bond O16-H···O18 1.72 Å; hydrogen bond N21-H···N23 2.12 Å	0.0
2	C1-C2-C4-C5 63°; C5-C6-C7-F8 105°; C6-N10-B11-O12 -8°; N10-B11-O12-H33 -180°; N10-B11-O13-C14 177°; hydrogen bond O12-H···N15 1.93 Å; hydrogen bond N21-H···N23 2.09 Å	22.6
3	C1-C2-C4-C5 -61°; C5-C6-C7-F8 113°; C6-N10-B11-O12 -167°; N10-B11-O12-H33 -14°; N10-B11-O13-C14 110°; hydrogen bond O12-H···N23 2.20 Å	27.3
4	C1-C2-C4-C5 165°; C5-C6-C7-F8 -16°; C6-N10-B11-O12 -175°; N10-B11-O12-H33 -3°; N10-B11-O13-C14 179°; hydrogen bond O12-H···N23 2.23 Å	34.3
5	C1-C2-C4-C5 -63°; C5-C6-C7-F8 8°; C6-N10-B11-O12 10°; N10-B11-O12-H33 178°; N10-B11-O13-C14 -168°; hydrogen bond O12-H···N15 1.98 Å	38.5

### CC(C)(C)[C@H](N)C(=O)NCC(=O)O

conformer	shape	energy above the lowest (kJ/mol)
1	C1-C2-C5-N6 67°; C2-C5-N6-H24 50°; C2-C5-C7-O8 -77°; C5-C7-N9-C10 179°; C7-N9-C10-C11 75°; hydrogen bond O13-H···O8 1.75 Å	0.0
2	C1-C2-C5-N6 63°; C2-C5-N6-H24 172°; C2-C5-C7-O8 -85°; C5-C7-N9-C10 164°; C7-N9-C10-C11 -79°	2.8
3	C1-C2-C5-N6 67°; C2-C5-N6-H24 55°; C2-C5-C7-O8 -78°; C5-C7-N9-C10 -174°; C7-N9-C10-C11 171°	3.5
4	C1-C2-C5-N6 -46°; C2-C5-N6-H24 -44°; C2-C5-C7-O8 -44°; C5-C7-N9-C10 176°; C7-N9-C10-C11 -176°	7.1
5	C1-C2-C5-N6 74°; C2-C5-N6-H24 -43°; C2-C5-C7-O8 -45°; C5-C7-N9-C10 169°; C7-N9-C10-C11 -75°	8.2

### CC[C@H]1CNCO[C@@H]1OC

conformer	shape	energy above the lowest (kJ/mol)
1	C1-C2-C3-C4 63°; O7-C8-O9-C10 63°; C2 on C3 axial; O9 on C8 axial	0.0
2	C1-C2-C3-C4 169°; O7-C8-O9-C10 62°; C2 on C3 axial; O9 on C8 axial	1.2
3	C1-C2-C3-C4 68°; O7-C8-O9-C10 66°	2.9
4	C1-C2-C3-C4 -53°; O7-C8-O9-C10 66°	6.4
5	C1-C2-C3-C4 -65°; O7-C8-O9-C10 61°; C2 on C3 axial; O9 on C8 axial	9.2

### COCC[C@H](N)SC

conformer	shape	energy above the lowest (kJ/mol)
1	C1-O2-C3-C4 -176°; O2-C3-C4-C5 59°; C3-C4-C5-N6 -175°; C4-C5-N6-H17 -177°; C4-C5-S7-C8 59°	0.0
2	C1-O2-C3-C4 -176°; O2-C3-C4-C5 62°; C3-C4-C5-N6 -177°; C4-C5-N6-H17 56°; C4-C5-S7-C8 60°	0.8
3	C1-O2-C3-C4 180°; O2-C3-C4-C5 64°; C3-C4-C5-N6 -78°; C4-C5-N6-H17 51°; C4-C5-S7-C8 61°; hydrogen bond N6-H···O2 2.14 Å	0.8
4	C1-O2-C3-C4 177°; O2-C3-C4-C5 -63°; C3-C4-C5-N6 -64°; C4-C5-N6-H17 178°; C4-C5-S7-C8 60°	1.1
5	C1-O2-C3-C4 180°; O2-C3-C4-C5 61°; C3-C4-C5-N6 -75°; C4-C5-N6-H17 52°; C4-C5-S7-C8 -175°; hydrogen bond N6-H···O2 2.21 Å	2.3

### C=C(/C=C\c1cccs1)OC(F)(F)F

conformer	shape	energy above the lowest (kJ/mol)
1	C1-C2-C3-C4 -55°; C3-C4-C5-C6 -178°; C1-C2-O10-C11 133°; C2-O10-C11-F12 76°	0.0
2	C1-C2-C3-C4 55°; C3-C4-C5-C6 177°; C1-C2-O10-C11 4°; C2-O10-C11-F12 -63°	0.1
3	C1-C2-C3-C4 159°; C3-C4-C5-C6 -36°; C1-C2-O10-C11 -16°; C2-O10-C11-F12 67°	2.1
4	C1-C2-C3-C4 -48°; C3-C4-C5-C6 -26°; C1-C2-O10-C11 127°; C2-O10-C11-F12 -47°	3.8
5	C1-C2-C3-C4 -44°; C3-C4-C5-C6 -26°; C1-C2-O10-C11 -3°; C2-O10-C11-F12 -60°	4.0

### O[C@H](S)C[C@H]1CO1

conformer	shape	energy above the lowest (kJ/mol)
1	H8-O1-C2-S3 79°; O1-C2-S3-H10 59°; O1-C2-C4-C5 68°; C2-C4-C5-C6 -129°; hydrogen bond O1-H···O7 2.04 Å	0.0
2	H8-O1-C2-S3 -50°; O1-C2-S3-H10 -65°; O1-C2-C4-C5 -61°; C2-C4-C5-C6 -142°	0.4
3	H8-O1-C2-S3 83°; O1-C2-S3-H10 -62°; O1-C2-C4-C5 71°; C2-C4-C5-C6 -123°; hydrogen bond O1-H···O7 2.03 Å	2.9
4	H8-O1-C2-S3 46°; O1-C2-S3-H10 61°; O1-C2-C4-C5 -60°; C2-C4-C5-C6 -145°	3.4
5	H8-O1-C2-S3 -46°; O1-C2-S3-H10 -67°; O1-C2-C4-C5 -62°; C2-C4-C5-C6 93°	4.7